Relaxed molecules, calculated positions (Å). Atoms in no particular order

H1: at (1.738, -1.018, -3.610)
H2: at (-1.532, 1.622, 3.630)
H3: at (0.140, -2.316, 3.509)
H4: at (1.929, -0.925, -0.492)
B5: at (-0.502, 0.898, -3.299)
C6: at (-0.093, -1.378, 3.025)
H7: at (-1.096, 1.032, -1.472)
H8: at (-1.007, -0.522, 4.765)
O9: at (-0.852, 1.158, -4.590)
C10: at (0.263, -1.201, 1.687)
O11: at (0.256, 0.284, -0.245)
H12: at (2.341, 1.067, -2.611)
C13: at (0.986, -0.696, -0.995)
H14: at (-0.902, 1.951, 1.256)
C15: at (-0.684, 1.022, 1.764)
Si16: at (1.261, 0.060, -2.713)
H17: at (-0.195, 0.887, -5.228)
H18: at (0.761, -1.995, 1.155)
C19: at (-1.031, 0.829, 3.091)
C20: at (-0.736, -0.374, 3.731)
C21: at (-0.038, 0.004, 1.064)
H22: at (0.407, -1.623, -1.063)
O23: at (-1.415, 1.235, -2.358)

Bonds of each atom but hydrogen, with their lengths:
B5: O9 1.363, Si16 2.038, O23 1.354
C6: H3 1.081, C10 1.396, C20 1.386
O9: B5 1.363, H17 0.955
C10: C6 1.396, H18 1.078, C21 1.390
O11: C13 1.434, C21 1.371
C13: H4 1.093, O11 1.434, Si16 1.897, H22 1.095
C15: H14 1.081, C19 1.385, C21 1.394
Si16: H1 1.481, B5 2.038, H12 1.480, C13 1.897
C19: H2 1.082, C15 1.385, C20 1.394
C20: C6 1.386, H8 1.079, C19 1.394
C21: C10 1.390, O11 1.371, C15 1.394
O23: B5 1.354, H7 0.963

Aromatic bonds: C6:C10, C6:C20, C10:C21, C15:C19, C15:C21, C19:C20

SMILES: OB(O)[SiH2]COc1ccccc1

Atoms in the order of the SMILES: O23, B5, O9, Si16, C13, O11, C21, C15, C19, C20, C6, C10

---

H1: at (-0.232, 0.846, -3.219)
H2: at (1.362, -1.675, -2.546)
H3: at (1.111, 1.290, 0.297)
C4: at (1.668, 0.489, 2.210)
C5: at (-0.931, -0.195, 2.537)
F6: at (1.803, -0.489, -4.087)
S7: at (-1.231, -1.849, -0.961)
F8: at (1.928, 0.153, -2.002)
H9: at (-2.449, 0.117, 0.387)
H10: at (-0.216, -0.959, 4.412)
C11: at (-0.865, -0.391, -1.582)
H12: at (-1.952, -0.510, 2.704)
H13: at (2.714, 0.746, 2.102)
C14: at (-0.566, 0.451, 1.362)
C15: at (0.045, -0.454, 3.491)
C16: at (0.768, 0.802, 1.199)
H17: at (-1.945, 1.825, 0.464)
O18: at (-1.064, 0.789, -0.997)
N19: at (1.331, -0.125, 3.346)
C20: at (1.238, -0.642, -2.864)
C21: at (-1.603, 0.800, 0.333)
C22: at (-0.205, -0.201, -2.921)
H23: at (-0.713, -0.814, -3.663)

Bonds of each atom but hydrogen, with their lengths:
C4: H13 1.083, C16 1.389, N19 1.335
C5: H12 1.081, C14 1.390, C15 1.389
F6: C20 1.356
S7: C11 1.626
F8: C20 1.361
C11: S7 1.626, O18 1.332, C22 1.505
C14: C5 1.390, C16 1.389, C21 1.502
C15: C5 1.389, H10 1.082, N19 1.335
C16: H3 1.081, C4 1.389, C14 1.389
O18: C11 1.332, C21 1.435
N19: C4 1.335, C15 1.335
C20: H2 1.088, F6 1.356, F8 1.361, C22 1.510
C21: H9 1.089, C14 1.502, H17 1.088, O18 1.435
C22: H1 1.089, C11 1.505, C20 1.510, H23 1.088

Double bond: S7=C11
Aromatic bonds: C4:C16, C4:N19, C5:C14, C5:C15, C14:C16, C15:N19

SMILES: FC(F)CC(=S)OCc1ccncc1

Atoms in the order of the SMILES: F8, C20, F6, C22, C11, S7, O18, C21, C14, C5, C15, N19, C4, C16